**Conformers (computed, gas phase, atoms numbered as in the SMILES, hydrogens last, ±0.004 eV)**

C[C@@H](c1cc(N)c(CCO)cc1F)C1CCCCCC1

conformer,shape,energy above the lowest (eV)
1,C1-C2-C3-C4 57°; C4-C5-N6-H26 13°; C5-C7-C8-C9 88°; C7-C8-C9-O10 -68°; C8-C9-O10-H32 172°; hydrogen bond N6-H···O10 2.08 Å,0.000
2,C1-C2-C3-C4 40°; C4-C5-N6-H26 -23°; C5-C7-C8-C9 78°; C7-C8-C9-O10 63°; C8-C9-O10-H32 -60°,0.008
3,C1-C2-C3-C4 54°; C4-C5-N6-H26 -143°; C5-C7-C8-C9 78°; C7-C8-C9-O10 -78°; C8-C9-O10-H32 46°,0.025
4,C1-C2-C3-C4 41°; C4-C5-N6-H26 -151°; C5-C7-C8-C9 77°; C7-C8-C9-O10 -175°; C8-C9-O10-H32 -180°,0.048
5,C1-C2-C3-C4 57°; C4-C5-N6-H26 22°; C5-C7-C8-C9 -77°; C7-C8-C9-O10 -69°; C8-C9-O10-H32 164°,0.067

C[C@@H](c1cc(OCc2ccccn2)on1)N(C#N)[C@H]1CCNC1

conformer,shape,energy above the lowest (eV)
1,C1-C2-C3-C4 58°; C4-C5-O6-C7 8°; C5-O6-C7-C8 63°; O6-C7-C8-C9 53°; C1-C2-N16-C17 -50°,0.000
2,C1-C2-C3-C4 55°; C4-C5-O6-C7 8°; C5-O6-C7-C8 63°; O6-C7-C8-C9 54°; C1-C2-N16-C17 -48°,0.029
3,C1-C2-C3-C4 61°; C4-C5-O6-C7 1°; C5-O6-C7-C8 178°; O6-C7-C8-C9 1°; C1-C2-N16-C17 -55°,0.162
4,C1-C2-C3-C4 64°; C4-C5-O6-C7 0°; C5-O6-C7-C8 180°; O6-C7-C8-C9 -3°; C1-C2-N16-C17 -60°,0.230